# Computed geometry and vibrations (isolated molecules, Å, at the energy minimum)

## c1nc2c3c(ccc2[nH]1)NCCCS3, C10H11N3S

25
C10H11N3S
C -2.688 0.082 2.843
N -2.160 -0.718 1.956
C -1.216 0.060 1.305
C -0.352 -0.322 0.263
C 0.496 0.667 -0.250
C 0.499 1.960 0.325
C -0.327 2.331 1.368
C -1.198 1.354 1.837
N -2.158 1.341 2.829
N 1.398 0.437 -1.307
C 0.950 -0.379 -2.435
C 1.413 -1.821 -2.289
C 1.201 -2.320 -0.869
S -0.466 -2.012 -0.236
H -3.468 -0.192 3.534
H 1.182 2.691 -0.088
H -0.294 3.331 1.777
H -2.417 2.101 3.428
H 1.806 1.305 -1.610
H 1.358 0.051 -3.349
H -0.139 -0.345 -2.515
H 0.865 -2.447 -2.995
H 2.476 -1.895 -2.529
H 1.329 -3.400 -0.807
H 1.910 -1.860 -0.185

Harmonic vibrations (cm^-1): 68, 104, 180, 194, 230, 250, 265, 290, 366, 384, 424, 429, 481, 512, 517, 553, 632, 637, 654, 662, 710, 758, 782, 794, 803, 867, 891, 910, 925, 969, 979, 1002, 1051, 1082, 1108, 1120, 1172, 1193, 1194, 1242, 1264, 1278, 1311, 1322, 1338, 1375, 1384, 1401, 1403, 1459, 1464, 1480, 1495, 1499, 1531, 1545, 1629, 1659, 3032, 3034, 3071, 3082, 3096, 3128, 3165, 3204, 3252, 3604, 3683
Zero-point energy: 126.6 kcal/mol
Entropy at 298.15 K (vibrations below 60 cm^-1 counted as 60): 430.5 J/(mol K)
Rotational constants (GHz): 1.300, 0.495, 0.373

## COC(CC(C)=O)(CC(C)=O)OC, C9H16O4

29
C9H16O4
C 0.027 1.429 -2.067
O 0.404 0.227 -1.413
C -0.535 -0.290 -0.515
C -1.047 0.699 0.537
C -0.026 1.488 1.340
C -0.398 1.759 2.771
O 0.999 1.909 0.849
C 0.134 -1.522 0.110
C 1.207 -1.180 1.125
C 2.593 -0.921 0.616
O 0.922 -1.117 2.304
O -1.727 -0.660 -1.185
C -1.573 -1.622 -2.215
H 0.729 1.561 -2.884
H 0.106 2.278 -1.389
H -0.985 1.356 -2.468
H -1.679 1.429 0.024
H -1.700 0.149 1.212
H -1.408 2.166 2.829
H -0.387 0.813 3.312
H 0.313 2.449 3.214
H 0.563 -2.112 -0.699
H -0.635 -2.098 0.622
H 2.977 -1.823 0.136
H 3.240 -0.630 1.437
H 2.550 -0.137 -0.138
H -2.509 -1.628 -2.765
H -1.396 -2.620 -1.810
H -0.758 -1.355 -2.888

Harmonic vibrations (cm^-1): 65, 70, 93, 108, 113, 132, 141, 146, 156, 162, 179, 216, 235, 278, 312, 337, 361, 382, 430, 468, 493, 555, 570, 629, 660, 778, 826, 839, 877, 905, 962, 987, 1007, 1013, 1076, 1097, 1107, 1149, 1158, 1182, 1186, 1202, 1208, 1226, 1257, 1289, 1314, 1336, 1374, 1399, 1402, 1455, 1466, 1466, 1473, 1475, 1477, 1485, 1487, 1503, 1509, 1522, 1526, 1757, 1772, 3028, 3037, 3043, 3044, 3051, 3068, 3098, 3114, 3115, 3119, 3122, 3135, 3145, 3147, 3165, 3168
Zero-point energy: 153.6 kcal/mol
Entropy at 298.15 K (vibrations below 60 cm^-1 counted as 60): 516.4 J/(mol K)
Rotational constants (GHz): 1.025, 0.679, 0.583

## C=Cc1cccc(NC(=O)CC2CC2)c1, C13H15NO

30
C13H15NO
C -1.522 -4.221 1.724
C -2.453 -3.493 1.101
C -2.269 -2.154 0.525
C -3.379 -1.482 0.014
C -3.240 -0.210 -0.531
C -1.997 0.397 -0.574
C -0.876 -0.271 -0.069
N 0.355 0.403 -0.153
C 1.584 -0.006 0.279
O 1.804 -1.073 0.822
C 2.699 1.007 0.061
C 2.488 2.020 -1.030
C 1.737 3.297 -0.736
C 3.223 3.325 -0.960
C -1.011 -1.542 0.478
H -0.510 -3.868 1.866
H -1.762 -5.199 2.114
H -3.452 -3.902 1.001
H -4.351 -1.955 0.048
H -4.103 0.309 -0.924
H -1.887 1.387 -1.000
H 0.328 1.315 -0.577
H 3.601 0.422 -0.116
H 2.845 1.521 1.015
H 2.353 1.609 -2.023
H 1.106 3.713 -1.507
H 1.383 3.445 0.274
H 3.586 3.755 -1.880
H 3.853 3.490 -0.099
H -0.135 -2.041 0.855

Harmonic vibrations (cm^-1): 22, 49, 58, 60, 76, 116, 145, 207, 243, 261, 287, 325, 364, 427, 446, 464, 525, 537, 560, 585, 635, 677, 690, 726, 770, 792, 803, 823, 844, 899, 910, 924, 934, 940, 953, 982, 982, 1014, 1016, 1023, 1054, 1079, 1085, 1117, 1144, 1157, 1182, 1189, 1207, 1226, 1251, 1281, 1283, 1309, 1317, 1340, 1354, 1425, 1461, 1465, 1476, 1481, 1511, 1519, 1579, 1637, 1656, 1682, 1750, 3040, 3105, 3137, 3150, 3151, 3159, 3159, 3167, 3182, 3202, 3226, 3244, 3245, 3258, 3611
Zero-point energy: 157.8 kcal/mol
Entropy at 298.15 K (vibrations below 60 cm^-1 counted as 60): 503.8 J/(mol K)
Rotational constants (GHz): 1.280, 0.299, 0.245

## CP(C)[C@H]1S[C@H]1S(=O)(=O)Nc1n[nH]c(NN)c1OC(F)(F)F, C8H13F3N5O3PS2

35
C8H13F3N5O3PS2
C 1.166 -2.063 -4.035
P 0.810 -2.355 -2.258
C 0.343 -4.119 -2.331
C -0.824 -1.484 -2.218
S -2.420 -2.324 -1.960
C -1.546 -1.114 -0.971
S -0.890 -1.613 0.601
O -1.808 -1.179 1.596
O -0.440 -2.960 0.508
N 0.476 -0.698 0.752
C 0.318 0.698 0.822
N 0.405 1.462 -0.257
N 0.220 2.721 0.214
C -0.006 2.767 1.538
N -0.167 3.952 2.232
N -0.706 4.990 1.431
C 0.058 1.460 1.975
O -0.178 1.019 3.260
C 0.913 0.980 4.061
F 1.888 0.231 3.564
F 1.417 2.202 4.266
F 0.537 0.485 5.222
H 0.345 -2.388 -4.675
H 1.359 -1.004 -4.205
H 2.065 -2.616 -4.305
H -0.030 -4.437 -1.362
H 1.241 -4.688 -2.573
H -0.415 -4.297 -3.093
H -0.869 -0.704 -2.971
H -1.984 -0.126 -0.904
H 1.175 -1.005 0.080
H 0.204 3.508 -0.408
H -0.616 3.811 3.126
H -1.716 5.024 1.512
H -0.324 5.863 1.762

Harmonic vibrations (cm^-1): 13, 24, 29, 39, 50, 68, 75, 92, 104, 110, 130, 158, 177, 183, 194, 203, 211, 220, 241, 267, 281, 312, 332, 340, 359, 363, 381, 442, 452, 462, 520, 545, 550, 559, 598, 612, 626, 640, 654, 675, 682, 700, 703, 725, 729, 736, 757, 819, 822, 841, 854, 891, 910, 921, 932, 977, 979, 993, 1049, 1060, 1139, 1144, 1180, 1201, 1210, 1264, 1273, 1277, 1302, 1311, 1316, 1318, 1332, 1333, 1375, 1428, 1450, 1460, 1469, 1476, 1484, 1507, 1543, 1601, 1665, 1700, 3028, 3034, 3118, 3118, 3122, 3130, 3165, 3169, 3462, 3478, 3543, 3597, 3685
Zero-point energy: 154.1 kcal/mol
Entropy at 298.15 K (vibrations below 60 cm^-1 counted as 60): 675.9 J/(mol K)
Rotational constants (GHz): 0.390, 0.130, 0.117

## CP(C)[C@H]1S[C@@H]1S(=O)(=O)Nc1n[nH]c(NN)c1OC(F)(F)F, C8H13F3N5O3PS2

35
C8H13F3N5O3PS2
C 2.121 -0.281 2.792
P 3.065 0.884 1.729
C 3.964 1.826 3.022
C 1.720 2.087 1.425
S 2.087 3.456 0.285
C 1.022 2.031 0.116
S -0.725 2.323 0.081
O -1.076 3.191 1.152
O -1.086 2.578 -1.269
N -1.365 0.851 0.487
C -1.078 -0.263 -0.319
N -0.189 -1.168 0.063
N -0.212 -2.095 -0.928
C -1.065 -1.792 -1.920
N -1.189 -2.553 -3.066
N -0.749 -3.889 -2.886
C -1.662 -0.602 -1.553
O -2.591 0.102 -2.291
C -3.873 -0.255 -2.071
F -4.099 -1.532 -2.438
F -4.643 0.522 -2.801
F -4.229 -0.155 -0.799
H 2.809 -1.016 3.209
H 1.389 -0.805 2.179
H 1.616 0.230 3.614
H 4.734 1.188 3.456
H 3.300 2.170 3.816
H 4.454 2.684 2.565
H 1.107 2.401 2.266
H 1.324 1.281 -0.607
H -1.267 0.670 1.478
H 0.351 -2.924 -0.877
H -2.099 -2.454 -3.492
H -1.529 -4.496 -2.661
H -0.339 -4.198 -3.755

Harmonic vibrations (cm^-1): 12, 26, 34, 40, 52, 62, 65, 84, 86, 110, 119, 147, 171, 191, 196, 200, 214, 222, 246, 266, 285, 292, 303, 326, 353, 368, 385, 418, 446, 455, 506, 530, 550, 550, 593, 620, 636, 639, 650, 678, 687, 702, 714, 730, 732, 757, 778, 818, 822, 835, 849, 884, 904, 927, 933, 973, 983, 1018, 1049, 1061, 1138, 1143, 1181, 1184, 1188, 1214, 1270, 1280, 1316, 1318, 1319, 1321, 1328, 1332, 1362, 1431, 1451, 1468, 1470, 1477, 1490, 1512, 1547, 1605, 1664, 1700, 3019, 3028, 3109, 3111, 3116, 3124, 3129, 3160, 3481, 3557, 3563, 3596, 3682
Zero-point energy: 153.9 kcal/mol
Entropy at 298.15 K (vibrations below 60 cm^-1 counted as 60): 683.2 J/(mol K)
Rotational constants (GHz): 0.374, 0.135, 0.111

## CC(=O)N[C@H]1C(=O)NC(=O)[C@@H]1Br, C6H7BrN2O3

19
C6H7BrN2O3
C -2.648 -0.546 -1.380
C -1.372 -0.072 -0.746
O -0.928 1.054 -0.898
N -0.705 -0.973 0.032
C 0.602 -0.634 0.515
C 1.543 -0.173 -0.608
O 1.664 -0.676 -1.691
N 2.275 0.884 -0.108
C 1.854 1.356 1.123
O 2.343 2.271 1.724
C 0.650 0.511 1.526
Br 0.797 -0.084 3.355
H -2.476 -0.653 -2.449
H -3.413 0.211 -1.236
H -2.992 -1.496 -0.977
H -0.999 -1.931 0.048
H 1.050 -1.528 0.948
H 2.992 1.349 -0.643
H -0.238 1.130 1.465

Harmonic vibrations (cm^-1): 29, 39, 77, 98, 124, 151, 157, 214, 304, 314, 393, 400, 440, 507, 587, 613, 627, 647, 654, 687, 759, 824, 858, 935, 975, 1027, 1062, 1075, 1159, 1184, 1196, 1264, 1273, 1286, 1348, 1379, 1402, 1409, 1479, 1494, 1545, 1745, 1820, 1861, 3061, 3096, 3143, 3150, 3159, 3619, 3671
Zero-point energy: 86.2 kcal/mol
Entropy at 298.15 K (vibrations below 60 cm^-1 counted as 60): 463.0 J/(mol K)
Rotational constants (GHz): 0.997, 0.493, 0.393